## Enthalpies of isomers of C13H12F3N3O3S, computed (gas phase, 298.15 K, machine-learned potential, ±0.3 kcal/mol)

isomer: enthalpy above the lowest of these (kcal/mol)
- Cc1nnccc1OC(=O)[C@H]1S[C@]2(/C=N\O)C[C@H](C(F)(F)F)[C@@H]12: 42.5
- Cc1nnccc1OC(=O)[C@H]1S[C@@]2(/C=N/O)C[C@H](C(F)(F)F)[C@@H]12: 0.0